Geometry, calculated (isolated molecules, Å, at the energy minimum):

27
C8H17BrS
H -1.50 3.02 0.19
H -0.47 2.88 1.62
C 0.23 -0.73 -0.32
H -0.13 0.59 2.72
H 2.32 -0.36 -0.79
H 0.83 1.16 0.47
H -2.54 -0.59 0.12
C 1.47 -0.92 -1.18
H 3.31 -2.14 -3.13
Br 1.20 -0.13 -2.97
H -1.09 -0.79 2.17
H -3.41 0.74 0.88
H 4.17 -1.97 -1.57
C -1.37 2.49 1.14
H -2.22 2.73 1.78
S 1.88 -2.65 -1.27
C -0.06 0.73 -0.00
H -0.62 -1.19 -0.84
H -2.69 0.95 -0.72
H 3.82 -3.58 -2.22
C -1.26 0.98 0.91
H 0.40 -1.29 0.60
C -2.55 0.49 0.26
C -1.08 0.30 2.27
H -1.88 0.58 2.95
H -0.21 1.28 -0.93
C 3.45 -2.56 -2.13

Structure: CS[C@@H](Br)CCC(C)(C)C

29
C11H12N6
C 1.50 -0.17 -1.94
H -4.15 1.45 2.25
H 0.49 0.38 2.39
C -3.47 0.64 2.08
H 2.95 -1.17 -3.11
H 3.48 -1.96 -0.77
C 0.10 0.93 -0.51
H 1.35 -1.17 -3.84
N 2.94 -1.63 1.17
N -2.47 -1.24 2.49
C 0.94 0.14 0.26
H -1.25 -1.20 0.86
H 0.04 1.22 -2.58
C -2.29 1.27 -0.18
H 2.33 0.30 -3.86
N 0.47 0.72 -1.82
C 2.06 -0.57 -3.26
H -0.73 2.37 0.60
H -3.00 2.09 -0.21
C 1.11 -0.10 1.65
N -0.93 1.83 -0.23
C -2.60 0.44 1.03
C 2.09 -0.97 2.03
N -3.36 -0.40 2.95
C 1.82 -0.55 -0.65
H 2.25 -1.18 3.08
H -2.43 0.68 -1.08
C 2.80 -1.42 -0.11
N -2.01 -0.74 1.33

Structure: Cc1[nH]c(NCc2cnn[nH]2)c2ccncc12

25
C13H10ClF
Cl -3.79 -2.57 -0.58
C -0.85 1.65 0.22
C 1.59 -0.68 -1.24
C -2.18 1.75 0.59
H 3.25 -1.52 -2.33
C 3.48 1.02 -0.10
C 2.14 1.12 0.25
C 3.84 0.06 -1.03
C -0.24 0.39 0.08
H -2.53 -2.68 1.39
C -3.14 -1.89 0.95
H -3.97 0.68 1.12
C 1.18 0.28 -0.31
H -0.55 -1.72 0.23
H -2.64 2.72 0.69
H 4.23 1.66 0.33
C -2.93 0.60 0.83
C 2.92 -0.80 -1.61
H -4.00 -1.70 1.58
C -1.01 -0.75 0.32
F 5.14 -0.05 -1.37
H 1.84 1.86 0.99
C -2.35 -0.65 0.69
H 0.85 -1.33 -1.70
H -0.27 2.54 0.02

Structure: Fc1ccc(-c2cccc(CCl)c2)cc1

46
C16H27N3
N 2.16 -2.72 2.01
H -0.41 3.00 -0.83
H 1.00 -4.38 -0.68
C -1.97 3.01 1.09
H 0.97 0.40 0.20
H -3.95 3.85 -1.40
H 2.71 -0.13 1.78
C 1.06 -1.73 0.07
C -2.45 2.66 -0.33
H -1.50 4.00 1.14
C 1.69 -0.35 2.10
H 2.30 -3.57 2.55
H -1.12 -1.36 1.56
C 2.36 -1.71 -0.74
H 2.20 -1.23 -1.71
C 2.81 -3.18 -0.87
C -0.67 -0.41 1.27
C 0.78 -0.45 0.86
N -1.45 0.60 1.31
H 3.82 -3.30 -0.47
H 0.70 -1.84 3.30
H 2.39 -1.57 3.73
H 0.23 -3.32 1.33
C 1.80 -3.99 -0.04
N -0.90 1.19 -1.67
C 1.21 -2.99 0.94
C -2.92 3.49 -1.50
H -3.11 1.79 -0.23
H 1.36 0.47 2.73
H -2.67 2.89 1.91
H -1.49 0.39 -1.47
H -3.56 1.77 -2.62
H -0.68 2.64 -3.13
H -1.45 1.16 -3.68
C -0.90 1.89 0.93
H 0.08 2.07 1.37
C -2.80 2.55 -2.72
C 1.70 -1.65 2.89
H -3.01 3.09 -3.64
H 0.23 -1.91 -0.61
H 2.25 -4.85 0.47
H -2.28 4.36 -1.62
H 3.12 -1.13 -0.22
C -1.05 2.14 -0.59
C -1.42 1.88 -2.86
H 2.83 -3.51 -1.90

Structure: C(=N/[C@@H]1C[C@H]2CCCN[C@@H]21)/[C@H]1CCN[C@@H]2CCC[C@H]12

35
C12H17N3O2S
C 2.47 1.08 0.25
C -2.91 -1.18 1.47
H -2.62 -2.23 1.37
N -3.49 -0.60 -0.91
H -0.15 1.35 -1.54
C 1.40 0.03 0.58
H -3.46 -1.09 2.40
H -0.16 2.78 -0.53
H 0.97 -0.74 -1.40
C 1.85 1.92 -0.88
C -3.80 -0.83 0.33
S 3.88 -0.73 -1.35
C 0.32 1.81 -0.67
H 3.02 -2.20 0.33
H 2.20 2.95 -0.84
H 4.53 1.32 -0.38
H -1.61 0.08 -0.35
H 1.56 -0.39 1.58
H 2.57 1.72 1.13
C 3.86 0.52 -0.05
N -5.72 -0.42 -0.64
O -5.11 -0.74 0.57
H -4.86 -0.11 -2.51
C -1.61 -0.39 1.63
C -4.72 -0.35 -1.47
C 0.14 0.91 0.56
C 1.31 -1.11 -0.43
O -1.07 -0.36 2.72
H 0.15 1.52 1.47
H 2.13 1.51 -1.85
H 4.29 0.09 0.86
H 2.54 -2.66 -1.30
C 2.64 -1.82 -0.62
N -1.12 0.20 0.53
H 0.57 -1.83 -0.08

Structure: O=C(Cc1ncno1)N[C@@H]1CC[C@@H]2CSCC[C@@H]21

35
C12H17N3O2S
C 1.78 0.51 3.32
O 1.94 1.31 -0.22
C 2.44 0.96 2.07
N 1.26 -0.65 3.60
H 0.95 0.49 -2.94
H 0.34 -1.23 5.47
H -0.38 0.95 -0.90
H 0.93 -1.03 1.61
H 1.32 -2.31 -1.88
H 2.24 -0.86 -1.51
H -4.03 0.84 -0.23
H 2.54 2.04 2.09
H -1.36 -1.45 -2.47
H -2.69 1.89 -0.68
C 0.83 -0.46 4.90
H 3.45 0.54 2.04
C -2.08 -0.11 -0.16
C 1.76 0.60 0.75
S -3.48 0.53 -2.49
C -1.80 0.52 -3.16
H -1.38 1.53 -3.13
H -1.90 0.14 0.89
C 0.33 -1.01 -0.45
C -3.08 0.87 -0.76
H -1.91 0.23 -4.21
C -0.91 -0.45 -2.41
N 1.03 -0.53 0.74
H 0.68 -1.03 -3.80
H -2.50 -1.12 -0.20
N 1.07 0.71 5.39
C 0.55 -0.52 -2.85
H -0.12 -1.95 -0.15
C 1.24 -1.25 -1.68
O 1.70 1.38 4.33
C -0.77 -0.07 -0.94

Structure: O=C(Cc1ncno1)N[C@@H]1CC[C@@H]2CSCC[C@H]21